# Conformers, calculated (gas phase, atoms numbered as in the SMILES, hydrogens last, ±0.4 kJ/mol)

## C=CC[C@@H](O)[C@H](O)CC(F)(F)F

conformer: shape | relative energy (kJ/mol)
- 1: C1-C2-C3-C4 116°; C2-C3-C4-O5 171°; C3-C4-O5-H19 70°; C3-C4-C6-O7 -64°; C4-C6-O7-H21 -175° | 0.0
- 2: C1-C2-C3-C4 -107°; C2-C3-C4-O5 65°; C3-C4-O5-H19 -46°; C3-C4-C6-O7 64°; C4-C6-O7-H21 177° | 0.7
- 3: C1-C2-C3-C4 117°; C2-C3-C4-O5 173°; C3-C4-O5-H19 -51°; C3-C4-C6-O7 -63°; C4-C6-O7-H21 -47°; hydrogen bond O7-H···O5 2.21 Å | 5.6
- 4: C1-C2-C3-C4 -5°; C2-C3-C4-O5 66°; C3-C4-O5-H19 65°; C3-C4-C6-O7 -62°; C4-C6-O7-H21 -175° | 6.4
- 5: C1-C2-C3-C4 114°; C2-C3-C4-O5 173°; C3-C4-O5-H19 -44°; C3-C4-C6-O7 -61°; C4-C6-O7-H21 -52° | 7.8

## Cl[C@@H]1CO[C@@H](c2ccccc2)C1

conformer: shape; relative energy (kJ/mol)
- 1: O4-C5-C6-C7 -151°; 0.0
- 2: O4-C5-C6-C7 -170°; 3.4